A distorted molecule: calculated positions (Å) and forces (eV/Å, ±0.009); atoms in the order of the SMILES, hydrogens last

C[S@](=O)N(C(=O)O)C(=O)O

Energy above the relaxed shape: 2.119 eV

Positions:
C1 -0.334 -2.014 0.107
S2 0.439 -0.917 -0.896
O3 1.878 -1.141 -0.776
N4 -0.062 0.598 -0.319
C5 -1.435 0.785 -0.631
O6 -2.056 -0.015 -1.134
O7 -1.754 2.105 -0.279
C8 0.903 1.368 0.508
O9 0.479 2.415 0.855
O10 2.039 0.920 0.771
H11 0.017 -2.974 -0.056
H12 0.128 -1.823 1.181
H13 -1.258 -1.921 0.308
H14 -1.043 2.531 0.213
H15 2.231 0.145 0.199

Forces:
C1 6.626 0.131 4.861
S2 -1.433 0.003 -5.035
O3 1.393 0.623 1.274
N4 2.991 -1.849 1.239
C5 4.188 8.118 3.832
O6 -3.758 -3.710 -2.428
O7 -1.906 -2.646 -1.466
C8 -4.461 0.379 -1.703
O9 -0.048 2.491 1.368
O10 2.254 -1.246 0.153
H11 0.347 -1.855 -1.017
H12 -0.539 -0.232 -1.644
H13 -6.846 0.685 0.344
H14 0.800 -0.184 0.243
H15 0.392 -0.707 -0.021